**Calculated proton affinities (isolated molecules, 298.15 K, ±1.9 kJ/mol)**

**Fc1ccccc1CS**

| ion formed | atom | proton affinity (kJ/mol) |
| --- | --- | --- |
| Fc1ccccc1C[SH2+] | S | 805.9 |

**Fc1ccnn1C(F)F**

| ion formed | atom | proton affinity (kJ/mol) |
| --- | --- | --- |
| Fc1cc[nH+]n1C(F)F | N | 851.7 |

**Fc1ccnnc1Br**

| ion formed | atom | proton affinity (kJ/mol) |
| --- | --- | --- |
| Fc1cc[nH+]nc1Br | N | 884.0 |
| Fc1ccn[nH+]c1Br | N | 875.7 |

**Fc1ccnnn1**

| ion formed | atom | proton affinity (kJ/mol) |
| --- | --- | --- |
| Fc1ccn[nH+]n1 | N | 845.7 |
| Fc1cc[nH+]nn1 | N | 837.5 |
| Fc1ccnn[nH+]1 | N | 820.1 |

**Fc1ccns1**

| ion formed | atom | proton affinity (kJ/mol) |
| --- | --- | --- |
| Fc1cc[nH+]s1 | N | 856.6 |

**Fc1ccsc1CNC12CCCCCC1SCOC2**

| ion formed | atom | proton affinity (kJ/mol) |
| --- | --- | --- |
| Fc1ccsc1C[NH2+]C12CCCCCC1SCOC2 | N | 981.5 |

**Fc1cn[nH]c1**

| ion formed | atom | proton affinity (kJ/mol) |
| --- | --- | --- |
| Fc1c[nH][nH+]c1 | N | 864.9 |